Calculated positions (Å), relaxed molecules. Atoms in no particular order

atom  x (Å)   y (Å)   z (Å)
C1    1.442   0.889   -2.047
C2    0.916   0.501   -0.006
H3    1.524   1.216   0.548
H4    2.185   1.683   -2.016
C5    0.097   -0.293  0.995
H6    0.764   -0.744  1.735
C7    0.217   1.237   -1.171
O8    -3.095  -1.963  1.082
H9    -2.876  0.349   2.317
N10   -2.089  -0.025  1.810
H11   1.261   0.610   -3.082
H12   -0.034  2.284   -1.021
H13   1.320   -1.181  -1.348
C14   -2.150  -1.225  1.128
H15   2.826   -0.421  -0.802
H16   -0.977  -1.254  -0.647
H17   -0.672  0.706   -1.517
C18   -0.857  0.607   1.767
Cl19  -0.170  -3.024  0.633
O20   -0.610  1.673   2.265
C21   1.782   -0.239  -1.047
C22   -0.804  -1.385  0.421

Bonds of each atom but hydrogen, with their lengths:
C1: H4 1.088, C7 1.546, H11 1.087, C21 1.545
C2: H3 1.090, C5 1.518, C7 1.545, C21 1.543
C5: C2 1.518, H6 1.094, C18 1.522, C22 1.528
C7: C1 1.546, C2 1.545, H12 1.087, H17 1.092
O8: C14 1.200
N10: H9 1.008, C14 1.382, C18 1.385
C14: O8 1.200, N10 1.382, C22 1.529
C18: C5 1.522, N10 1.385, O20 1.202
Cl19: C22 1.770
O20: C18 1.202
C21: C1 1.545, C2 1.543, H13 1.092, H15 1.088
C22: C5 1.528, C14 1.529, H16 1.090, Cl19 1.770

Double bonds: O8=C14, C18=O20

SMILES: O=C1NC(=O)[C@H](C2CCC2)[C@H]1Cl

Atoms in the order of the SMILES: O8, C14, N10, C18, O20, C5, C2, C21, C1, C7, C22, Cl19

---

atom  x (Å)   y (Å)   z (Å)
F1    2.681   2.099   2.321
C2    1.436   1.714   2.619
C3    -1.863  -2.123  -2.086
H4    1.945   1.885   -0.027
C5    -0.750  -0.764  0.798
C6    0.592   0.422   -0.825
C7    -0.989  -1.276  -1.607
F8    0.731   2.828   2.863
H9    -1.504  -1.506  1.021
C10   -0.378  -0.537  -0.531
H11   0.866   0.597   -1.856
H12   -0.428  -0.223  2.848
H13   -0.234  -1.918  -3.643
C14   1.191   1.145   0.197
C15   -1.012  -1.436  -3.066
F16   1.491   1.030   3.766
C17   0.821   0.905   1.514
C18   -0.151  -0.045  1.819
H19   -2.683  -2.803  -1.953
Br20  -1.761  0.006   -4.170

Bonds of each atom but hydrogen, with their lengths:
F1: C2 1.337
C2: F1 1.337, F8 1.341, F16 1.337, C17 1.501
C3: C7 1.308, C15 1.469, H19 1.074
C5: H9 1.081, C10 1.399, C18 1.385
C6: C10 1.395, H11 1.081, C14 1.388
C7: C3 1.308, C10 1.441, C15 1.468
F8: C2 1.341
C10: C5 1.399, C6 1.395, C7 1.441
C14: H4 1.080, C6 1.388, C17 1.389
C15: C3 1.469, C7 1.468, H13 1.082, Br20 1.964
F16: C2 1.337
C17: C2 1.501, C14 1.389, C18 1.393
C18: C5 1.385, H12 1.080, C17 1.393
Br20: C15 1.964

Double bond: C3=C7
Aromatic bonds: C5:C10, C5:C18, C6:C10, C6:C14, C14:C17, C17:C18

SMILES: FC(F)(F)c1ccc(C2=C[C@H]2Br)cc1

Atoms in the order of the SMILES: F8, C2, F1, F16, C17, C18, C5, C10, C7, C3, C15, Br20, C6, C14

---

atom  x (Å)   y (Å)   z (Å)
H1    -1.538  -1.388  -1.524
C2    -0.555  0.917   0.780
H3    -4.801  -2.828  -1.217
H4    2.348   2.671   0.346
C5    -2.792  0.107   1.263
H6    4.982   -0.592  -1.812
C7    -3.835  -2.335  -1.208
C8    3.875   0.472   -0.366
C9    -1.719  0.912   1.572
C10   -1.604  -0.749  -0.657
C11   4.132   -0.578  -1.145
S12   0.634   2.710   2.467
C13   0.590   1.777   1.123
C14   2.713   0.560   0.569
H15   3.498   -1.455  -1.127
C16   -0.529  0.074   -0.333
C17   -2.742  -0.733  0.144
H18   -3.707  -1.764  -2.129
H19   0.341   0.038   -0.971
H20   2.152   -0.375  0.549
H21   -3.686  0.107   1.869
H22   1.496   1.674   -0.829
H23   -1.757  1.558   2.436
H24   -3.044  -3.082  -1.128
C25   1.795   1.743   0.217
H26   4.531   1.336   -0.408
O27   -3.845  -1.482  -0.077
H28   3.061   0.705   1.595

Bonds of each atom but hydrogen, with their lengths:
C2: C9 1.408, C13 1.473, C16 1.396
C5: C9 1.377, C17 1.400, H21 1.080
C7: H3 1.085, H18 1.091, H24 1.091, O27 1.417
C8: C11 1.332, C14 1.494, H26 1.086
C9: C2 1.408, C5 1.377, H23 1.079
C10: H1 1.079, C16 1.392, C17 1.392
C11: H6 1.081, C8 1.332, H15 1.082
S12: C13 1.637
C13: C2 1.473, S12 1.637, C25 1.508
C14: C8 1.494, H20 1.091, C25 1.538, H28 1.093
C16: C2 1.396, C10 1.392, H19 1.079
C17: C5 1.400, C10 1.392, O27 1.351
C25: H4 1.088, C13 1.508, C14 1.538, H22 1.090
O27: C7 1.417, C17 1.351

Double bonds: C8=C11, S12=C13
Aromatic bonds: C2:C9, C2:C16, C5:C9, C5:C17, C10:C16, C10:C17

SMILES: C=CCCC(=S)c1ccc(OC)cc1

Atoms in the order of the SMILES: C11, C8, C14, C25, C13, S12, C2, C16, C10, C17, O27, C7, C5, C9

---

atom  x (Å)   y (Å)   z (Å)
C1    -0.686  -2.366  0.798
C2    -0.401  -0.189  0.937
H3    -0.955  -3.371  1.081
C4    0.064   -0.392  -0.324
N5    -0.828  -1.334  1.570
S6    -0.022  -2.050  -0.763
C7    0.653   1.781   -0.942
F8    1.157   2.405   -1.984
F9    -0.535  2.305   -0.660
H10   -0.454  0.757   1.448
O11   0.567   0.468   -1.268
F12   1.442   1.985   0.107

Bonds of each atom but hydrogen, with their lengths:
C1: H3 1.078, N5 1.297, S6 1.726
C2: C4 1.359, N5 1.376, H10 1.076
C4: C2 1.359, S6 1.717, O11 1.372
N5: C1 1.297, C2 1.376
S6: C1 1.726, C4 1.717
C7: F8 1.315, F9 1.329, O11 1.356, F12 1.328
F8: C7 1.315
F9: C7 1.329
O11: C4 1.372, C7 1.356
F12: C7 1.328

Aromatic bonds: C1:N5, C1:S6, C2:C4, C2:N5, C4:S6

SMILES: FC(F)(F)Oc1cncs1

Atoms in the order of the SMILES: F12, C7, F9, F8, O11, C4, C2, N5, C1, S6